# Tautomeric equilibria (calculated, gas phase, 298.15 K, from a machine-learned potential, ±0.02 eV)

{"tautomer_a": "CN(c1ncno1)c1ncccc1O", "tautomer_b": "CN(C1=NC=CCC1=O)c1ncno1", "delta_h_a_to_b_ev": 1.009, "delta_g_a_to_b_ev": 0.952, "b_at_equilibrium": "<1"}
{"tautomer_a": "CC(=O)Nc1ccc(C=O)[nH]1", "tautomer_b": "CC(O)=NC1=NC(=CO)C=C1", "delta_h_a_to_b_ev": 0.742, "delta_g_a_to_b_ev": 0.782, "b_at_equilibrium": "<1"}
{"tautomer_a": "CC(=O)Nc1ccc(C=O)[nH]1", "tautomer_b": "C=C(O)N=C1C=CC(C=O)N1", "delta_h_a_to_b_ev": 1.736, "delta_g_a_to_b_ev": 1.745, "b_at_equilibrium": "<1"}
{"tautomer_a": "CC(=O)Nc1ccc(C=O)[nH]1", "tautomer_b": "CC(=O)N=C1C=CC(C=O)N1", "delta_h_a_to_b_ev": 0.791, "delta_g_a_to_b_ev": 0.789, "b_at_equilibrium": "<1"}
{"tautomer_a": "CC(=O)Nc1ccc(C=O)[nH]1", "tautomer_b": "CC(=O)NC1=NC(C=O)=CC1", "delta_h_a_to_b_ev": 0.632, "delta_g_a_to_b_ev": 0.614, "b_at_equilibrium": "<1"}
{"tautomer_a": "c1ccc(Oc2cnc[nH]2)cc1", "tautomer_b": "c1ccc(Oc2c[nH]cn2)cc1", "delta_h_a_to_b_ev": -0.109, "delta_g_a_to_b_ev": -0.103, "b_at_equilibrium": 98}
{"tautomer_a": "O=C1CCCC1CO", "tautomer_b": "OCC1CCC=C1O", "delta_h_a_to_b_ev": 0.492, "delta_g_a_to_b_ev": 0.495, "b_at_equilibrium": "<1"}
{"tautomer_a": "O=C1CCCC1CO", "tautomer_b": "OCC1=C(O)CCC1", "delta_h_a_to_b_ev": 0.466, "delta_g_a_to_b_ev": 0.454, "b_at_equilibrium": "<1"}